Conformers, calculated (gas phase, atoms numbered as in the SMILES, hydrogens last, ±0.004 eV)

**N[C@H]1O[C@@H](/C=N\O)CS1**

conformer,shape,ΔE (eV)
1,H10-N1-C2-O3 -58°; O3-C4-C5-N6 -165°; C5-N6-O7-H15 178°,0.000
2,H10-N1-C2-O3 -77°; O3-C4-C5-N6 -167°; C5-N6-O7-H15 178°,0.072
3,H10-N1-C2-O3 -64°; O3-C4-C5-N6 -166°; C5-N6-O7-H15 177°,0.079
4,H10-N1-C2-O3 102°; O3-C4-C5-N6 -166°; C5-N6-O7-H15 177°,0.134

**N[C@H]1O[C@H](C=O)[C@]2(Cl)C[C@H](S)C[C@H](N/C=N/O)[C@]12C/N=N\C1CC1**

conformer,shape,ΔE (eV)
1,H25-N1-C2-O3 -51°; O3-C4-C5-O6 162°; C9-C10-S11-H33 -178°; C12-C13-N14-C15 120°; C13-N14-C15-N16 146°; C4 on C7 equatorial; Cl8 on C7 axial; S11 on C10 equatorial; N14 on C13 equatorial; C19 on C18 equatorial; C2 on C18 axial; hydrogen bond N1-H···N20 2.26 Å; hydrogen bond N14-H···N1 2.27 Å,0.000
2,H25-N1-C2-O3 140°; O3-C4-C5-O6 -6°; C9-C10-S11-H33 179°; C12-C13-N14-C15 -54°; C13-N14-C15-N16 6°; C4 on C7 equatorial; Cl8 on C7 axial; S11 on C10 equatorial; N14 on C13 equatorial; C19 on C18 equatorial; C2 on C18 axial,0.192